**Computed tautomers (gas phase, 298.15 K, from a machine-learned potential, ±2 kJ/mol)**

tautomer A: tautomer B; ΔH (A to B) (kJ/mol); ΔG (A to B) (kJ/mol)
C=Cc1cccc(N=C(O)CS(C)(=O)=O)c1: C=Cc1cccc(NC(=O)CS(C)(=O)=O)c1; -55.2; -55.4
C=Cc1cccc(NC(O)=CS(C)(=O)=O)c1: C=Cc1cccc(NC(=O)CS(C)(=O)=O)c1; -60.5; -62.2
CC(O)=CC1C(=N)C(O)N=C1O: CC(=O)CC1C(=O)NC(=O)C1N; -163.8; -167.3
CC(O)=CC1=C(O)NC(=O)C1N: CC(=O)CC1C(=O)NC(=O)C1N; -106.1; -108.5
C=C(O)CC1C(=O)N=C(O)C1N: CC(=O)CC1C(=O)NC(=O)C1N; -121.0; -125.1
CC(=O)Cc1c(O)[nH]c(O)c1N: CC(=O)CC1C(=O)NC(=O)C1N; -143.3; -140.7
CN(C)C1=C(O)OC(C(C)(C)C)C1: CN(C)C1CC(C(C)(C)C)OC1=O; -92.6; -90.8